Calculated reaction energies (gas phase, 298.15 K, ±2 to 5 kJ/mol)

reaction: type | reaction enthalpy (kJ/mol)
CS(=O)(=O)c1cc(S)cc([N+](=O)[O-])n1 + nitric acid, O[N+](=O)[O-] → CS(=O)(=O)c1nc([N+](=O)[O-])cc(S)c1[N+](=O)[O-] + water, O: nitration of the aromatic ring with nitric acid | -69
CC(C)(C)c1cccc(C(=O)NCCO)c1 + methane, C → ethane, CC + CC(C)c1cccc(C(=O)NCCO)c1: exchange of groups with methane | 16
COC(=S)Cc1ccc(C)cc1 + chlorine, ClCl → COC(=S)Cc1ccc(C)c(Cl)c1 + hydrogen chloride, Cl: chlorination of the aromatic ring | -127
CC(=O)OC(Br)CO → C=C(Br)OC(C)=O + water, O: loss of water | 59
Cc1ccc2ccc(O)cc2n1 + chlorine, ClCl → Cc1nc2cc(O)ccc2cc1Cl + hydrogen chloride, Cl: chlorination of the aromatic ring | -122
Nc1cccc(NCc2ccccc2)c1 + chlorine, ClCl → Nc1cccc(NCc2cccc(Cl)c2)c1 + hydrogen chloride, Cl: chlorination of the aromatic ring | -124
N#CCC=NCC#N + chlorine, ClCl → N#CCC=NC(Cl)C#N + hydrogen chloride, Cl: chlorination of a saturated carbon | -107
CS(=O)(=O)C1CCC(CC#N)C1=O + hydrogen cyanide, C#N → CS(=O)(=O)C1CCC(CC#N)C1(O)C#N: addition of hydrogen cyanide to the carbonyl group | -45
O=C(O)C1(Oc2cccc(Cl)n2)CCCC2COCCC21 + methane, C → CC1(Oc2cccc(Cl)n2)CCCC2COCCC21 + formic acid, O=CO: exchange of groups with methane | 29
CCC(Cl)CCc1ccc(OC)cc1 → CC=CCCc1ccc(OC)cc1 + hydrogen chloride, Cl: loss of hydrogen chloride | 71